Isomers (computed, gas phase, 298.15 K, ±0.8 kJ/mol):

C6H9FOS

isomer	enthalpy above the lowest of these (kJ/mol)
CC#CC[C@@H](F)[S@@](C)=O	0.1
CC#CC[C@@H](F)[S@](C)=O	0.0

C3H4N4O2S

isomer	enthalpy above the lowest of these (kJ/mol)
O/N=C/CSc1nnon1	0.0
O/N=C\CSc1nnon1	0.8